# Computed isomers (isolated molecules, 298.15 K)

## C6H9BrO (±0.008 eV)

isomer: relative enthalpy (eV)
- CC(=O)C/C=C/CBr: 0.000
- CC(=O)C/C=C\CBr: 0.047

## C7H10O3S (±0.02 eV)

- CS/C(O)=C/C(=O)C[C@H]1CO1: 1.191
- CC(=O)CC(=O)SC[C@H]1CO1: 1.010
- CC(=O)CCSC(=O)CC=O: 0.000

## C9H16O2 (±0.009 eV)

- CC(=O)O[C@@H]1CC[C@@H](C)CC1: 0.000
- CC(=O)O[C@@H]1CC[C@H](C)CC1: 0.015